Computed proton affinities (gas phase, 298.15 K, ±2 kJ/mol)

CSC1C=C1OC(F)(F)F

{"ion_formed": "C[SH+]C1C=C1OC(F)(F)F", "atom": "S", "proton_affinity_kj_per_mol": 841}
{"ion_formed": "CSC1C=C1[OH+]C(F)(F)F", "atom": "O", "proton_affinity_kj_per_mol": 651}

CC(=O)C=CC(O)S(C)(=O)=O

{"ion_formed": "CC(=[OH+])C=CC(O)S(C)(=O)=O", "atom": "O", "proton_affinity_kj_per_mol": 870}
{"ion_formed": "CC(=O)C=CC(O)S(C)(=O)=[OH+]", "atom": "O", "proton_affinity_kj_per_mol": 829}

C[Si](C)(C)C=CC(=O)O

{"ion_formed": "C[Si](C)(C)C=CC(O)=[OH+]", "atom": "O", "proton_affinity_kj_per_mol": 830}